Relaxed molecules: computed positions (Å); atoms in the order of the SMILES, hydrogens last

atom x y z
O1 1.825 0.584 1.636
C2 0.888 0.025 1.141
C3 0.856 -0.746 -0.172
C4 0.552 0.254 -1.262
C5 0.958 1.559 -1.339
C6 0.521 2.206 -2.527
C7 -0.211 1.381 -3.330
S8 -0.373 -0.181 -2.649
C9 -0.271 -1.755 0.064
C10 -1.322 -0.968 0.860
C11 -0.527 -0.040 1.771
N12 -0.363 -0.599 3.147
O13 -0.509 0.159 4.087
O14 -0.066 -1.784 3.225
H15 1.825 -1.213 -0.343
H16 1.558 2.032 -0.575
H17 0.738 3.235 -2.770
H18 -0.664 1.605 -4.280
H19 0.108 -2.579 0.665
H20 -0.674 -2.163 -0.861
H21 -1.918 -0.353 0.188
H22 -1.992 -1.613 1.421
H23 -0.937 0.955 1.904

SMILES: O=C1[C@H](c2cccs2)CC[C@H]1[N+](=O)[O-]

---

atom x y z
C1 -0.405 0.536 2.915
C2 -0.490 0.637 1.716
C3 -0.625 0.714 0.259
C4 -2.048 0.341 -0.164
N5 -2.339 -1.042 0.196
C6 0.402 -0.176 -0.438
S7 2.062 0.490 -0.186
C8 2.877 -0.651 -1.308
O9 2.068 1.819 -0.846
H10 -0.312 0.471 3.970
H11 -0.437 1.745 -0.052
H12 -2.737 1.068 0.278
H13 -2.116 0.436 -1.248
H14 -2.372 -1.129 1.205
H15 -3.248 -1.311 -0.151
H16 0.365 -1.196 -0.061
H17 0.225 -0.171 -1.516
H18 2.770 -1.667 -0.934
H19 2.436 -0.544 -2.297
H20 3.928 -0.371 -1.336

SMILES: C#C[C@H](CN)C[S@@](C)=O

---

atom x y z
C1 1.533 -2.492 0.922
C2 0.232 -1.736 0.899
O3 -0.776 -2.212 0.419
C4 0.274 -0.330 1.460
C5 -1.021 0.440 1.252
S6 -0.824 2.230 1.110
C7 0.061 2.390 -0.461
C8 -0.630 1.748 -1.661
C9 -0.324 0.277 -1.759
O10 0.762 -0.207 -1.549
O11 -1.391 -0.456 -2.107
H12 2.152 -2.103 0.111
H13 2.068 -2.332 1.856
H14 1.354 -3.550 0.759
H15 0.534 -0.389 2.519
H16 1.116 0.169 0.976
H17 -1.559 0.058 0.387
H18 -1.693 0.308 2.099
H19 1.075 2.003 -0.374
H20 0.130 3.466 -0.604
H21 -0.240 2.198 -2.576
H22 -1.705 1.908 -1.637
H23 -1.127 -1.385 -2.044

SMILES: CC(=O)CCSCCC(=O)O

---

atom x y z
F1 -2.148 0.062 -1.715
C2 -2.143 -0.591 -0.512
F3 -1.731 -1.878 -0.777
B4 -1.266 0.135 0.600
C5 -0.315 -0.686 1.519
C6 0.713 -0.136 0.589
C7 0.904 -0.305 -0.759
C8 1.876 0.665 -1.156
C9 2.188 1.356 -0.034
O10 1.484 0.900 1.034
H11 -3.186 -0.667 -0.191
H12 -1.421 1.302 0.756
H13 -0.139 -0.324 2.525
H14 -0.388 -1.765 1.465
H15 0.425 -1.050 -1.370
H16 2.279 0.822 -2.139
H17 2.867 2.163 0.165

SMILES: FC(F)BCc1ccco1

---

atom x y z
C1 -2.556 -1.073 -2.598
O2 -1.919 -0.499 -1.478
C3 -0.744 0.186 -1.843
C4 -0.219 0.912 -0.633
C5 -1.224 1.850 0.056
O6 -1.918 2.766 -0.293
N7 -1.046 1.212 1.257
C8 -0.197 0.140 0.723
C9 1.110 -0.050 1.406
C10 1.796 -1.220 1.583
C11 3.057 -1.032 2.213
C12 3.298 0.279 2.503
S13 2.003 1.289 2.019
H14 -3.442 -1.586 -2.237
H15 -1.900 -1.791 -3.098
H16 -2.851 -0.303 -3.315
H17 0.003 -0.520 -2.228
H18 -0.958 0.918 -2.631
H19 0.727 1.404 -0.855
H20 -1.610 1.239 2.091
H21 -0.717 -0.815 0.642
H22 1.405 -2.178 1.274
H23 3.743 -1.831 2.449
H24 4.157 0.704 2.993

SMILES: COC[C@H]1C(=O)N[C@@H]1c1cccs1

---

atom x y z
C1 1.907 1.060 -0.371
Si2 0.568 1.506 0.844
C3 0.863 0.682 2.488
C4 0.407 3.354 1.035
C5 -1.080 0.883 0.153
O6 -0.930 -0.541 -0.066
C7 -1.932 -1.206 -0.606
S8 -3.400 -0.633 -1.007
C9 -1.593 -2.674 -0.772
O10 -0.191 -2.942 -0.781
C11 0.394 -2.840 -1.983
F12 1.698 -2.961 -1.819
F13 0.146 -1.671 -2.581
F14 -0.013 -3.793 -2.828
H15 2.882 1.401 -0.020
H16 1.958 -0.021 -0.508
H17 1.725 1.513 -1.346
H18 0.086 0.943 3.207
H19 1.823 0.982 2.909
H20 0.871 -0.403 2.378
H21 0.222 3.837 0.073
H22 1.322 3.780 1.448
H23 -0.412 3.616 1.705
H24 -1.346 1.349 -0.799
H25 -1.923 1.044 0.828
H26 -1.983 -3.212 0.088
H27 -2.074 -3.053 -1.669

SMILES: C[Si](C)(C)COC(=S)COC(F)(F)F